**Computed electron affinities of radicals (gas phase, 298.15 K, machine-learned potential, ±0.5 kcal/mol)**

radical,anion,electron affinity (kcal/mol)
CCOC(=O)[N]CN,CCOC(=O)[N-]CN,64.6
CCOC(=O)NC[NH],CCOC(=O)NC[NH-],32.3
[CH2]C(=O)CNc1cccc(CO)c1,[CH2-]C(=O)CNc1cccc(CO)c1,55.5
CC(=O)[CH]Nc1cccc(CO)c1,CC(=O)[CH-]Nc1cccc(CO)c1,37.6
CC(=O)C[N]c1cccc(CO)c1,CC(=O)C[N-]c1cccc(CO)c1,50.5
CC(=O)CNc1cccc(C[O])c1,CC(=O)CNc1cccc(C[O-])c1,52.1
[O]C(=S)CCO,[O-]C(=S)CCO,74.1
[CH2]C(=O)ON1CCC(N)CC1=O,[CH2-]C(=O)ON1CCC(N)CC1=O,53.0
CC(=O)ON1CCC([NH])CC1=O,CC(=O)ON1CCC([NH-])CC1=O,31.3
CC(=O)ON1CCC(N)[CH]C1=O,CC(=O)ON1CCC(N)[CH-]C1=O,50.3
[CH2]C(=O)CCC(O)C(O)CF,[CH2-]C(=O)CCC(O)C(O)CF,64.9
CC(=O)[CH]CC(O)C(O)CF,CC(=O)[CH-]CC(O)C(O)CF,56.1
CC(=O)CCC([O])C(O)CF,CC(=O)CCC([O-])C(O)CF,66.6
CC(=O)CCC(O)C([O])CF,CC(=O)CCC(O)C([O-])CF,70.0